## Effects of one substituent, calculated (gas phase, 298.15 K, ±2 kJ/mol)

### Bond dissociation enthalpy

substituent: molecule | product | bond dissociation enthalpy (kJ/mol)
acetoxy: CC(=O)OCC(O)C[N+](=O)[O-] | CC(=O)OC[C](O)C[N+](=O)[O-] + [H] | 374.7
aminomethyl: NCCC(O)C[N+](=O)[O-] | NCC[C](O)C[N+](=O)[O-] + [H] | 379.7
methoxycarbonyl: COC(=O)CC(O)C[N+](=O)[O-] | COC(=O)C[C](O)C[N+](=O)[O-] + [H] | 384.7
mercapto: O=[N+]([O-])CC(O)CS | O=[N+]([O-])C[C](O)CS + [H] | 385.7
hydroxymethyl: O=[N+]([O-])CC(O)CCO | O=[N+]([O-])C[C](O)CCO + [H] | 386.0
bromo: O=[N+]([O-])CC(O)CBr | O=[N+]([O-])C[C](O)CBr + [H] | 386.1
azido: [N-]=[N+]=NCC(O)C[N+](=O)[O-] | [N-]=[N+]=NC[C](O)C[N+](=O)[O-] + [H] | 391.6
methyl: CCC(O)C[N+](=O)[O-] | CC[C](O)C[N+](=O)[O-] + [H] | 393.0

### Imine formation with methylamine with CN

substituent: molecule | product | reaction enthalpy (kJ/mol)
fluoro: O=C(CF)C[N+](=O)[O-] | CN=C(CF)C[N+](=O)[O-] + O | -16.5
methylperoxy: COOCC(=O)C[N+](=O)[O-] | CN=C(COOC)C[N+](=O)[O-] + O | -12.9
acetamido: CC(=O)NCC(=O)C[N+](=O)[O-] | CN=C(CNC(C)=O)C[N+](=O)[O-] + O | -12.7
ethynyl: C#CCC(=O)C[N+](=O)[O-] | C#CCC(C[N+](=O)[O-])=NC + O | -12.1
methylthio: CSCC(=O)C[N+](=O)[O-] | CN=C(CSC)C[N+](=O)[O-] + O | -11.7
H: CC(=O)C[N+](=O)[O-] | CN=C(C)C[N+](=O)[O-] + O | -10.1
phenyl: O=C(Cc1ccccc1)C[N+](=O)[O-] | CN=C(Cc1ccccc1)C[N+](=O)[O-] + O | -8.9
tert-butyl: CC(C)(C)CC(=O)C[N+](=O)[O-] | CN=C(C[N+](=O)[O-])CC(C)(C)C + O | -4.2

### Proton affinity

substituent: molecule | product | proton affinity (kJ/mol)
methylsulfonyl: COc1cccc(C(=O)CS(C)(=O)=O)c1 | COc1cccc(C(=[OH+])CS(C)(=O)=O)c1 | 840.8
fluoro: COc1cccc(C(=O)CF)c1 | COc1cccc(C(=[OH+])CF)c1 | 860.4
bromo: COc1cccc(C(=O)CBr)c1 | COc1cccc(C(=[OH+])CBr)c1 | 861.1
aminomethyl: COc1cccc(C(=O)CCN)c1 | COc1cccc(C(=[OH+])CCN)c1 | 874.3
ethyl: CCCC(=O)c1cccc(OC)c1 | CCCC(=[OH+])c1cccc(OC)c1 | 875.2
ethynyl: C#CCC(=O)c1cccc(OC)c1 | C#CCC(=[OH+])c1cccc(OC)c1 | 878.1
hydroxymethyl: COc1cccc(C(=O)CCO)c1 | COc1cccc(C(=[OH+])CCO)c1 | 899.5
amino: COc1cccc(C(=O)CN)c1 | COc1cccc(C(=[OH+])CN)c1 | 915.6